## Vibrations, calculated (gas phase, harmonic)

### C[C@@H]1[C@@H]2CC[C@@H](C#N)[C@H]2[C@H]1NO, C9H14N2O

Vibrational wavenumbers, cm⁻¹: 66, 121, 144, 146, 189, 198, 211, 224, 254, 356, 382, 387, 476, 479, 531, 555, 620, 716, 732, 766, 832, 856, 865, 902, 906, 923, 985, 1004, 1010, 1051, 1058, 1087, 1104, 1123, 1150, 1163, 1196, 1209, 1226, 1250, 1257, 1270, 1290, 1316, 1322, 1334, 1357, 1382, 1402, 1407, 1425, 1434, 1492, 1493, 1503, 1506, 1514, 2285, 3030, 3036, 3042, 3049, 3058, 3070, 3078, 3092, 3110, 3112, 3114, 3134, 3485, 3767
Zero-point energy: 6.114 eV
Entropy at 298.15 K (vibrations below 60 cm^-1 counted as 60): 433.9 J/(mol K)
Rotational constants (GHz): 1.190, 0.981, 0.605

### C[C@@H]1[C@@H]2CC[C@@H](O)[C@@H]2[C@H]1Oc1ccccc1, C14H18O2

Vibrational wavenumbers, cm⁻¹: 32, 44, 73, 104, 158, 181, 206, 217, 247, 286, 290, 306, 311, 393, 420, 438, 484, 511, 538, 594, 605, 624, 703, 714, 765, 780, 796, 831, 844, 857, 875, 898, 903, 927, 949, 978, 995, 997, 1001, 1015, 1037, 1044, 1049, 1085, 1088, 1102, 1118, 1128, 1148, 1170, 1172, 1183, 1191, 1210, 1234, 1253, 1264, 1276, 1282, 1299, 1328, 1332, 1340, 1354, 1358, 1359, 1371, 1399, 1416, 1424, 1483, 1491, 1496, 1505, 1510, 1532, 1636, 1652, 3004, 3022, 3034, 3051, 3064, 3071, 3086, 3104, 3109, 3110, 3112, 3122, 3183, 3189, 3204, 3212, 3234, 3838
Zero-point energy: 7.994 eV
Entropy at 298.15 K (vibrations below 60 cm^-1 counted as 60): 491.8 J/(mol K)
Rotational constants (GHz): 1.000, 0.332, 0.273

### C[C@@H]1[C@@H]2CC[C@@H](O)[C@H]2[C@H]1Oc1ccccc1, C14H18O2

Vibrational wavenumbers, cm⁻¹: 39, 63, 77, 115, 143, 158, 199, 211, 226, 267, 309, 317, 383, 403, 421, 436, 499, 514, 526, 594, 618, 621, 705, 749, 755, 768, 785, 827, 837, 846, 858, 871, 902, 914, 947, 980, 982, 998, 1009, 1014, 1018, 1045, 1066, 1084, 1099, 1102, 1122, 1134, 1169, 1171, 1184, 1192, 1209, 1234, 1241, 1265, 1267, 1272, 1281, 1310, 1318, 1330, 1340, 1351, 1359, 1380, 1392, 1407, 1419, 1429, 1480, 1490, 1503, 1506, 1511, 1532, 1633, 1651, 3004, 3030, 3034, 3038, 3045, 3067, 3072, 3084, 3105, 3109, 3114, 3128, 3185, 3191, 3206, 3212, 3217, 3793
Zero-point energy: 7.998 eV
Entropy at 298.15 K (vibrations below 60 cm^-1 counted as 60): 490.2 J/(mol K)
Rotational constants (GHz): 1.009, 0.370, 0.313

### C[C@@H]1[C@@H]2CCC[C@@H]2N(C[C@@H](O)F)[C@@H]1Br, C10H17BrFNO

Vibrational wavenumbers, cm⁻¹: 32, 75, 86, 100, 118, 159, 174, 196, 218, 225, 251, 302, 376, 426, 443, 480, 500, 515, 537, 542, 583, 651, 707, 778, 790, 839, 877, 890, 923, 927, 935, 956, 985, 992, 1026, 1041, 1048, 1060, 1104, 1141, 1153, 1162, 1183, 1200, 1205, 1219, 1245, 1257, 1287, 1296, 1305, 1321, 1336, 1339, 1350, 1356, 1364, 1383, 1384, 1388, 1405, 1421, 1424, 1470, 1487, 1494, 1498, 1501, 1508, 1515, 3010, 3036, 3039, 3042, 3046, 3058, 3066, 3070, 3104, 3112, 3113, 3114, 3119, 3121, 3146, 3177, 3723
Zero-point energy: 7.288 eV
Entropy at 298.15 K (vibrations below 60 cm^-1 counted as 60): 493.0 J/(mol K)
Rotational constants (GHz): 0.652, 0.440, 0.356

### C[C@@H]1[C@@H]2CCC[C@@H]2N(C[C@@H](O)F)[C@H]1Br, C10H17BrFNO

Vibrational wavenumbers, cm⁻¹: 37, 56, 68, 90, 109, 151, 179, 216, 238, 247, 284, 325, 368, 384, 441, 489, 500, 523, 580, 600, 635, 658, 735, 764, 794, 828, 868, 877, 916, 920, 931, 956, 974, 983, 1032, 1041, 1057, 1066, 1080, 1120, 1128, 1154, 1166, 1194, 1210, 1213, 1234, 1246, 1292, 1300, 1312, 1319, 1328, 1334, 1344, 1357, 1365, 1376, 1379, 1388, 1395, 1410, 1418, 1467, 1487, 1490, 1493, 1504, 1511, 1519, 3021, 3041, 3048, 3051, 3052, 3056, 3092, 3103, 3109, 3110, 3114, 3119, 3120, 3128, 3132, 3146, 3721
Zero-point energy: 7.291 eV
Entropy at 298.15 K (vibrations below 60 cm^-1 counted as 60): 495.1 J/(mol K)
Rotational constants (GHz): 0.614, 0.433, 0.325